# Bond lengths and angles (calculated, isolated molecules, atoms numbered as in the SMILES, hydrogens last)

## C=C(C)C(=O)Cc1ccc([N+](=O)[O-])cc1

bond	length (Å)
C1=C2	1.338
C2-C3	1.497
C2-C4	1.489
C4=O5	1.216
C4-C6	1.521
C6-C7	1.510
C7:C8	1.397
C8:C9	1.387
C9:C10	1.387
C10-N11	1.468
N11=O12	1.222
N11-O13	1.222
C10:C14	1.385
C14:C15	1.389
C15:C7	1.394
C1-H16	1.080
C1-H17	1.081
C3-H18	1.089
C3-H19	1.087
C3-H20	1.089
C6-H21	1.088
C6-H22	1.089
C8-H23	1.082
C9-H24	1.078
C14-H25	1.078
C15-H26	1.082

angle	value (degrees)
C1-C2-C3	123.1
C1-C2-C4	121.3
C3-C2-C4	115.6
C2-C4-O5	119.9
C2-C4-C6	120.4
O5-C4-C6	119.7
C4-C6-C7	111.2
C6-C7-C8	120.0
C6-C7-C15	120.8
C8-C7-C15	119.2
C7-C8-C9	120.7
C8-C9-C10	118.6
C9-C10-N11	118.9
C9-C10-C14	122.2

## COc1coc(F)n1

bond	length (Å)
C1-O2	1.419
O2-C3	1.333
C3:C4	1.355
C4:O5	1.394
O5:C6	1.324
C6-F7	1.299
C6:N8	1.279
N8:C3	1.387
C1-H9	1.091
C1-H10	1.083
C1-H11	1.091
C4-H12	1.070

angle	value (degrees)
C1-O2-C3	113.2
O2-C3-C4	131.3
O2-C3-N8	118.2
C4-C3-N8	110.5
C3-C4-O5	106.3
C4-O5-C6	102.9
O5-C6-F7	115.2
O5-C6-N8	118.3
F7-C6-N8	126.5
C6-N8-C3	101.9

## CC(=O)O[C@@H]1CN(C(C)(C)C)CCO1

bond	length (Å)
C1-C2	1.499
C2=O3	1.207
C2-O4	1.342
O4-C5	1.444
C5-C6	1.518
C6-N7	1.454
N7-C8	1.482
C8-C9	1.528
C8-C10	1.532
C8-C11	1.528
N7-C12	1.457
C12-C13	1.513
C13-O14	1.427
O14-C5	1.382
C1-H15	1.088
C1-H16	1.084
C1-H17	1.088
C5-H18	1.087
C6-H19	1.102
C6-H20	1.085
C9-H21	1.088
C9-H22	1.090
C9-H23	1.089
C10-H24	1.090
C10-H25	1.090
C10-H26	1.090
C11-H27	1.089
C11-H28	1.090
C11-H29	1.089
C12-H30	1.101
C12-H31	1.087
C13-H32	1.087
C13-H33	1.091

angle	value (degrees)
C1-C2-O3	125.3
C1-C2-O4	110.9
O3-C2-O4	123.8
C2-O4-C5	116.1
O4-C5-C6	110.8
O4-C5-O14	107.0
C6-C5-O14	112.9
C5-C6-N7	110.8
C6-N7-C8	114.3
C6-N7-C12	107.6
C8-N7-C12	115.3
N7-C8-C9	108.6
N7-C8-C10	113.2
N7-C8-C11	108.6

## CC(=O)Oc1ccc([S@@](C)=O)s1

bond	length (Å)
C1-C2	1.496
C2=O3	1.196
C2-O4	1.370
O4-C5	1.369
C5:C6	1.366
C6:C7	1.423
C7:C8	1.365
C8-S9	1.764
S9-C10	1.799
S9=O11	1.479
C8:S12	1.723
S12:C5	1.725
C1-H13	1.088
C1-H14	1.088
C1-H15	1.084
C6-H16	1.074
C7-H17	1.080
C10-H18	1.088
C10-H19	1.088
C10-H20	1.088

angle	value (degrees)
C1-C2-O3	126.7
C1-C2-O4	109.3
O3-C2-O4	124.0
C2-O4-C5	120.8
O4-C5-C6	132.3
O4-C5-S12	113.9
C6-C5-S12	113.7
C5-C6-C7	110.6
C6-C7-C8	113.2
C7-C8-S9	126.2
C7-C8-S12	112.3
S9-C8-S12	121.4
C8-S9-C10	97.1
C8-S9-O11	107.9

## CSC[P@@](C[N+](=O)[O-])OC(=O)c1cccc(B(O)O)c1C(N)=O

bond	length (Å)
C1-S2	1.805
S2-C3	1.812
C3-P4	1.829
P4-C5	1.865
C5-N6	1.486
N6=O7	1.219
N6-O8	1.225
P4-O9	1.692
O9-C10	1.352
C10=O11	1.204
C10-C12	1.486
C12:C13	1.393
C13:C14	1.386
C14:C15	1.389
C15:C16	1.402
C16-B17	1.584
B17-O18	1.351
B17-O19	1.365
C16:C20	1.404
C20-C21	1.505
C21-N22	1.343
C21=O23	1.229
C20:C12	1.403
C1-H24	1.088
C1-H25	1.086
C1-H26	1.088
C3-H27	1.090
C3-H28	1.090
C5-H29	1.084
C5-H30	1.090
C13-H31	1.081
C14-H32	1.080
C15-H33	1.081
O18-H34	0.969
O19-H35	0.960
N22-H36	1.010
N22-H37	1.003

angle	value (degrees)
C1-S2-C3	102.5
S2-C3-P4	108.3
C3-P4-C5	99.8
C3-P4-O9	100.7
C5-P4-O9	92.0
P4-C5-N6	110.0
C5-N6-O7	118.0
C5-N6-O8	117.1
O7-N6-O8	124.9
P4-O9-C10	117.2
O9-C10-O11	122.6
O9-C10-C12	112.1
O11-C10-C12	125.3
C10-C12-C13	117.2

## C[C@@H]1CS[C@@H]2[C@@H](S)[C@H](Br)[C@H](CO)O[C@@H]21

bond	length (Å)
C1-C2	1.520
C2-C3	1.526
C3-S4	1.816
S4-C5	1.831
C5-C6	1.536
C6-S7	1.834
C6-C8	1.530
C8-Br9	1.957
C8-C10	1.517
C10-C11	1.512
C11-O12	1.414
C10-O13	1.416
O13-C14	1.417
C14-C2	1.521
C14-C5	1.531
C1-H15	1.088
C1-H16	1.090
C1-H17	1.089
C2-H18	1.094
C3-H19	1.087
C3-H20	1.089
C5-H21	1.091
C6-H22	1.087
S7-H23	1.338
C8-H24	1.087
C10-H25	1.098
C11-H26	1.089
C11-H27	1.091
O12-H28	0.961
C14-H29	1.098

angle	value (degrees)
C1-C2-C3	113.2
C1-C2-C14	113.8
C3-C2-C14	105.0
C2-C3-S4	105.9
C3-S4-C5	93.8
S4-C5-C6	113.2
S4-C5-C14	106.3
C6-C5-C14	114.2
C5-C6-S7	105.7
C5-C6-C8	114.3
S7-C6-C8	109.4
C6-C8-Br9	110.6
C6-C8-C10	111.0
Br9-C8-C10	111.9